## Bonds broken and formed, computed (isolated molecules, 298.15 K, bond dissociation enthalpies in kJ/mol, machine-learned potential, ±3 kJ/mol)

CC(C)(C)CC=Cc1cccc(C=O)c1 + Br (hydrogen bromide) → O=Cc1cccc(C=CCBr)c1 + CC(C)C (isobutane); broken C-C in CC(C)(C)CC=Cc1cccc(C=O)c1 285, Br-H in Br (hydrogen bromide) 365; formed C-Br in O=Cc1cccc(C=CCBr)c1 217, C-H in CC(C)C (isobutane) 405; ΔH 650 - 622 = 28 kJ/mol